# Molecules in contact (calculated, isolated molecules, best geometry found, against the relaxed molecules far apart, from a machine-learned potential, ±0.004 eV)

| pair | binding energy (eV) | closest contact |
| --- | --- | --- |
| CC(=N)OCO with Cc1ccccc1 | 0.247 | O···H 2.63 Å |
| NC(=O)CC[SiH3] with CN(C)C | 0.335 | H···N 1.99 Å |
| O=C=O with CC(C)C | 0.068 | C···H 2.77 Å |
| CN(C)C with Fc1ccccc1 | 0.142 | N···H 2.40 Å |
| CC(=O)[O-] with CC#N | 0.742 | O···H 2.06 Å |
| C=CC[C@@H](O)Br with C1CCOC1 | 0.412 | H···O 1.78 Å |

17
O=C=O and CC(C)C, binding energy 0.068 eV
O 3.16 1.41 0.31
C 2.43 1.60 1.19
O 1.71 1.80 2.07
C 0.62 -1.10 0.22
C -0.30 -0.00 -0.30
C -1.42 0.29 0.69
C -0.86 -0.38 -1.66
H 0.06 -2.03 0.33
H 1.02 -0.85 1.21
H 1.45 -1.28 -0.46
H 0.29 0.91 -0.42
H -2.03 -0.61 0.84
H -2.07 1.08 0.34
H -1.02 0.58 1.66
H -0.07 -0.56 -2.38
H -1.46 -1.29 -1.59
H -1.51 0.41 -2.05